Conformers, computed (isolated molecules, atoms numbered as in the SMILES, hydrogens last, ±0.1 kcal/mol)

CN(C)[C@H]1NC(=O)NC1=O:

conformer: shape | relative energy (kcal/mol)
1: C1-N2-C4-N5 165° | 0.00
2: C1-N2-C4-N5 69° | 1.42
3: C1-N2-C4-N5 174° | 3.21

CO[C@H]1NC(=O)NC1=O:

1: C1-O2-C3-N4 -63° | 0.00
2: C1-O2-C3-N4 169° | 0.08

CP(C)[C@H]1NC(=O)NC1=O:

1: C1-P2-C4-N5 -79° | 0.00
2: C1-P2-C4-N5 170° | 1.63
3: C1-P2-C4-N5 47° | 1.95

CS(=O)(=O)[C@H]1NC(=O)NC1=O:

1: C1-S2-C5-N6 177° | 0.00
2: C1-S2-C5-N6 -78° | 1.80
3: C1-S2-C5-N6 51° | 5.50